Calculated reaction enthalpies from bond strengths (gas phase, 298.15 K, bond dissociation enthalpies in kJ/mol, ±3 kJ/mol):

NCCNS(=O)(=O)c1cccc(CN)c1 + Cl -> NCl + CCNS(=O)(=O)c1cccc(CN)c1
Broken: N-C in NCCNS(=O)(=O)c1cccc(CN)c1 369.5, Cl-H in Cl 431.1
Formed: N-Cl in NCl 256.4, C-H in CCNS(=O)(=O)c1cccc(CN)c1 428.0
ΔH = 800.6 - 684.4 = 116.2 kJ/mol